Isomers (calculated, gas phase, 298.15 K, ±0.2 kcal/mol)

C9H16OS:

{"isomer": "C=C[C@@H](CO)C[C@H](C=C)SC", "enthalpy_above_the_lowest_of_these_kcal_per_mol": 0.0}
{"isomer": "C=C[C@@H](CO)C[C@@H](C=C)SC", "enthalpy_above_the_lowest_of_these_kcal_per_mol": 0.9}

C12H13ClO2S:

{"isomer": "C=CO[C@@H](/C=C\\c1ccc(Cl)cc1)[S@](C)=O", "enthalpy_above_the_lowest_of_these_kcal_per_mol": 0.8}
{"isomer": "C=CO[C@@H](/C=C\\c1ccc(Cl)cc1)[S@@](C)=O", "enthalpy_above_the_lowest_of_these_kcal_per_mol": 0.5}
{"isomer": "C=CO[C@@H](/C=C/c1ccc(Cl)cc1)[S@@](C)=O", "enthalpy_above_the_lowest_of_these_kcal_per_mol": 0.4}
{"isomer": "C=CO[C@@H](/C=C/c1ccc(Cl)cc1)[S@](C)=O", "enthalpy_above_the_lowest_of_these_kcal_per_mol": 0.0}

C7H10O:

{"isomer": "C#C[C@@H]1CO[C@H](C)C1", "enthalpy_above_the_lowest_of_these_kcal_per_mol": 0.2}
{"isomer": "C#C[C@@H]1CO[C@@H](C)C1", "enthalpy_above_the_lowest_of_these_kcal_per_mol": 0.0}